## Computed bond lengths and angles of CP(C)CC(=O)O/N=C\[SiH3] (gas phase, atoms numbered as in the SMILES, hydrogens last)

bond: length (Å)
C1-P2: 1.837
P2-C3: 1.832
P2-C4: 1.866
C4-C5: 1.493
C5=O6: 1.194
C5-O7: 1.379
O7-N8: 1.421
N8=C9: 1.279
C9-Si10: 1.884

angle: value (degrees)
C1-P2-C3: 99.4
C1-P2-C4: 101.0
C3-P2-C4: 100.5
P2-C4-C5: 113.4
C4-C5-O6: 126.8
C4-C5-O7: 108.9
O6-C5-O7: 124.3
C5-O7-N8: 113.1
O7-N8-C9: 108.1
N8-C9-Si10: 124.8